Distorted molecules: computed positions (Å) and forces (eV/Å, ±0.009); atoms in the order of the SMILES, hydrogens last

**O[C@H](/C=C\CF)Oc1ccccc1**

Energy above the relaxed shape: 0.23 eV

| atom | x (Å) | y (Å) | z (Å) | Fx (eV/Å) | Fy (eV/Å) | Fz (eV/Å) |
| --- | --- | --- | --- | --- | --- | --- |
| O1 | -1.51 | -0.32 | 0.91 | -3.63 | 2.55 | -0.35 |
| C2 | -0.37 | 0.45 | 0.83 | 1.19 | -0.29 | 0.13 |
| C3 | -0.33 | 1.63 | 1.75 | -0.15 | -0.01 | -0.05 |
| C4 | -0.47 | 1.54 | 3.07 | -0.03 | 0.00 | 0.00 |
| C5 | -0.69 | 0.27 | 3.83 | 0.02 | -0.02 | 0.04 |
| F6 | 0.03 | 0.31 | 5.01 | -0.02 | 0.01 | -0.02 |
| O7 | -0.12 | 0.95 | -0.46 | -0.11 | 0.06 | -0.07 |
| C8 | 0.26 | 0.07 | -1.43 | 0.00 | 0.04 | 0.02 |
| C9 | 0.77 | 0.64 | -2.59 | 0.01 | -0.02 | -0.02 |
| C10 | 1.19 | -0.17 | -3.64 | 0.01 | -0.02 | 0.00 |
| C11 | 1.11 | -1.55 | -3.53 | 0.00 | 0.04 | -0.01 |
| C12 | 0.59 | -2.12 | -2.37 | 0.00 | 0.01 | 0.03 |
| C13 | 0.16 | -1.32 | -1.32 | -0.01 | -0.05 | 0.00 |
| H14 | -2.29 | 0.38 | 0.80 | 2.26 | -2.49 | 0.35 |
| H15 | 0.40 | -0.29 | 1.09 | 0.41 | 0.21 | 0.00 |
| H16 | -0.18 | 2.59 | 1.28 | 0.01 | -0.01 | 0.01 |
| H17 | -0.44 | 2.44 | 3.68 | 0.01 | 0.00 | 0.00 |
| H18 | -0.38 | -0.61 | 3.27 | 0.00 | 0.00 | 0.00 |
| H19 | -1.74 | 0.15 | 4.10 | 0.01 | 0.00 | 0.00 |
| H20 | 0.83 | 1.72 | -2.65 | 0.00 | 0.01 | 0.00 |
| H21 | 1.58 | 0.29 | -4.54 | 0.00 | 0.00 | 0.01 |
| H22 | 1.44 | -2.18 | -4.35 | 0.00 | -0.01 | -0.01 |
| H23 | 0.51 | -3.19 | -2.28 | 0.00 | -0.01 | 0.00 |
| H24 | -0.28 | -1.77 | -0.44 | 0.03 | 0.00 | -0.04 |

Bond to hydrogen, length, relaxed length, force on H away from its neighbour:
O1–H14 1.05 0.96 -3.36
C2–H15 1.10 1.10 0.15
C3–H16 1.08 1.08 -0.01
C4–H17 1.09 1.09 0.00
C5–H18 1.09 1.09 0.00
C5–H19 1.09 1.09 -0.01
C9–H20 1.08 1.08 0.01
C10–H21 1.08 1.08 -0.01
C11–H22 1.09 1.09 0.01
C12–H23 1.08 1.08 0.01
C13–H24 1.08 1.08 -0.04

**O=C(CF)/N=C\OC(F)(F)F**

Energy above the relaxed shape: 0.87 eV

| atom | x (Å) | y (Å) | z (Å) | Fx (eV/Å) | Fy (eV/Å) | Fz (eV/Å) |
| --- | --- | --- | --- | --- | --- | --- |
| O1 | -0.25 | -1.15 | 2.36 | -1.01 | -0.34 | -1.31 |
| C2 | -0.74 | -1.01 | 1.23 | 3.50 | -2.94 | 2.12 |
| C3 | -0.63 | -2.22 | 0.25 | -4.33 | 1.23 | -0.25 |
| F4 | -0.94 | -1.80 | -1.13 | 1.06 | -0.96 | 2.52 |
| N5 | -1.22 | 0.15 | 0.85 | -2.27 | 0.62 | -0.85 |
| C6 | -0.62 | 0.91 | 0.09 | -0.17 | 4.16 | -0.82 |
| O7 | 0.71 | 0.76 | -0.22 | -0.29 | -0.50 | 0.11 |
| C8 | 1.30 | 1.77 | -0.89 | -1.61 | 1.42 | 0.14 |
| F9 | 1.32 | 2.92 | -0.15 | -0.54 | -0.96 | -0.86 |
| F10 | 0.69 | 2.00 | -2.07 | 0.00 | 0.32 | 0.78 |
| F11 | 2.50 | 1.45 | -1.12 | 2.37 | -0.73 | -0.40 |
| H12 | -1.48 | -2.90 | 0.60 | 1.16 | 0.75 | -0.87 |
| H13 | 0.28 | -2.73 | 0.40 | 1.24 | -0.19 | -0.54 |
| H14 | -1.08 | 1.93 | -0.20 | 0.89 | -1.87 | 0.22 |

Bond to hydrogen, length, relaxed length, force on H away from its neighbour:
C3–H12 1.14 1.10 -1.57
C3–H13 1.05 1.09 1.09
C6–H14 1.16 1.08 -2.06